Computed bonds broken and formed (isolated molecules, 298.15 K, bond dissociation enthalpies in kcal/mol, ±0.5 kcal/mol):

O=COCCCO + C → CCOC=O + CCO
Broken: C-C in O=COCCCO 92.7, C-H in C 104.7
Formed: C-C in CCOC=O 90.5, C-H in CCO 101.9
ΔH = 197.4 - 192.4 = 5.0 kcal/mol

O=COCCF + N → NCF + COC=O
Broken: C-C in O=COCCF 90.7, N-H in N 107.2
Formed: C-N in NCF 95.8, C-H in COC=O 99.7
ΔH = 197.9 - 195.5 = 2.4 kcal/mol

O=COCCl + S → SCCl + O=CO
Broken: C-O in O=COCCl 86.6, S-H in S 90.9
Formed: C-S in SCCl 71.1, O-H in O=CO 112.0
ΔH = 177.5 - 183.1 = -5.6 kcal/mol

O=COCc1ccc(C(F)(F)F)cc1 + Cl → O=CCl + OCc1ccc(C(F)(F)F)cc1
Broken: C-O in O=COCc1ccc(C(F)(F)F)cc1 99.6, Cl-H in Cl 103.0
Formed: C-Cl in O=CCl 82.9, O-H in OCc1ccc(C(F)(F)F)cc1 104.8
ΔH = 202.6 - 187.7 = 14.9 kcal/mol

O=COCc1ccc(Cl)cc1 + O → Oc1ccc(Cl)cc1 + COC=O
Broken: C-C in O=COCc1ccc(Cl)cc1 102.5, O-H in O 118.6
Formed: C-O in Oc1ccc(Cl)cc1 111.5, C-H in COC=O 99.7
ΔH = 221.1 - 211.2 = 9.9 kcal/mol

O=COCc1ccc(F)cc1 + C → COC=O + Cc1ccc(F)cc1
Broken: O-C in O=COCc1ccc(F)cc1 79.1, C-H in C 104.7
Formed: O-C in COC=O 90.2, C-H in Cc1ccc(F)cc1 89.6
ΔH = 183.8 - 179.8 = 4.0 kcal/mol

C#CCCOCOCCC#C + O → C#CCCOCOCO + C#CC
Broken: C-C in C#CCCOCOCCC#C 76.5, O-H in O 118.6
Formed: C-O in C#CCCOCOCO 99.6, C-H in C#CC 91.5
ΔH = 195.1 - 191.1 = 4.0 kcal/mol